Molecules heated until they break, 1.5 ps at each temperature, calculated

SMILES,first breaks at (K),bonds broken,pieces
[N-]=[N+]=N/N=N/[SiH2]c1cscc1[SiH2]/N=N/N=[N+]=[N-],1800,2 N–N and 2 N–Si,"C4H6SSi2, 2 N3 and 2 N2 (nitrogen)"
O=C(OBr)[SiH](C(=O)OBr)C(=O)OBr,1800,"3 Br–O, C=O and 2 C–Si","CHBrO3Si, CO2 (carbon dioxide), CO (carbon monoxide) and 2 Br"
POC12CC(OP)(C1)C2,3200,"C–C, C–O and O–P","C5H6O, PH2O and H2P"
O=CNC(=O)S(=O)(=O)C(=O)NC=O,2500,C–S and N–H,C2H3NO4S and C2HNO2
CC(C)(C)OC(=O)C12C3C4C1C1C2C3C41C(=O)OC(C)(C)C,3200,"3 C–C, 2 C–H and 2 C–O","C13H16O2, C4H8 and CO2"
O=C(OOONO)C12CC(C(=O)OOONO)(C1)C2,1000,O–O,C7H8NO8 and H2NO2
COSSSSC1COCCOC(SSSSOC)CO1,2500,S–S,C7H13O4S6 and CH3OS2
C=CCC(F)(F)C(C(F)(F)CC=C)C(F)(F)CC=C,3200,2 C–C,"C6H6F4, C4H5F2 and C3H5"
O[SiH2]C1CC12CC2c1ccccc1,4000,"C~C, 2 C–C and C–H","C4H8OSi, C7H5 and H"
Cc1ccc(C23CC(Br)(C2)C3)cc1,4000,"Br–C, 5 C–C and C–H","C7H6, C5H6 and HBr (hydrogen bromide)"
[N-]=[N+]=NC1CC12CC2N=[N+]=[N-],2500,4 C–C and 2 N=N,"C3H4, 2 CHN and 2 N2"
CC(F)(F)C(F)(F)C12CC(C34CC5CC(C3)CC(C36CC(C(F)(F)C(C)(F)F)(C3)C6)(C5)C4)(C1)C2,3200,C–C,C24H29F6 and C2H3F2

SMILES,first breaks at (K),bonds broken,pieces
COC1CC12CC2NO,4000,"4 C–C, C–H, N–H and N–O","C3H6O, C2H2, CHN and H2O (water)"
O=C(OS)SSNC(=O)C12CC(C(=O)OPNN[SiH3])(C1)C2,3200,"C=O, 3 C–C, C–S, N–N, O–P, O–S and P–H","C6H7NOS2, SiH5N, PH2NSO, CO2 (carbon dioxide) and CO (carbon monoxide)"
O=CC12C3C4C5C3C1(C13CC(C(F)(F)F)(C1)C3)C5(C(F)(F)F)C42,4000,10 C–C,C12H8F3O and C4H4F3
CC(C)(C)NN[SiH]([SiH3])C12CC3CC(CC(C3)C1)C2,4000,"6 C–C, 2 C–H, C–Si, N–N, 3 Si–H and Si–Si","C5H7, C3H7N, C3H4, CH3, C2H2 and 6 other small pieces"
B1NBN(C2CC2)B(C2CC2)N1,none up to 4000,none,C6H14B3N3
PC1C(P)C(P)C1P,2500,C–P,C4H10P3 and H2P
O=CC=CC(C=CC=O)C=CC=O,4000,3 C–C and 3 C–H,"C6H5O, CH2O, C2H2, CO (carbon monoxide) and H"
NOC12c3ccccc3C(c3cc(-c4ccccc4)ccc31)c1ccc(P/C=C/C34CC(C5CC5)(C3)C4)cc12,3200,6 C–C and N–O,"C31H23OP, C3H3, C2H4 (ethylene) and H2N"
NC(=O)[SiH]([SiH2]PBO)SSC(=O)CC12CC3CC(CC(C3)C1)C2,3200,"2 C–C, C–H, C–S, C–Si and N–H","C11H16, BPSi2H7S2O, CHNO, CO and H"
O=[N+]([O-])[PH]1=N[PH](C=CC(F)(F)F)=N[PH2]=N1,4000,N–P and P–H,C3H5F3N3P3 and HNO2
CC(C)(C)/C=C/NC(=O)c1csc(C(=O)N/C=C/C(C)(C)C)c1,4000,"2 C–C, C–H and C–N","C11H11NO2S, C5H9N and 2 CH3"
FP[SiH]1O[SiH2]O[SiH](S)O1,3200,P–Si and Si–H,"Si3H4SO3, PHF and H"
OS/N=N/C12CC(C3COCCOC(C45CC(/N=N/SO)(C4)C5)CO3)(C1)C2,1800,C–N and N–S,"C16H23N2O4S, HSO and N2"
[N-]=[N+]=NC#Cc1ccc(S(=O)(=O)c2ccc(C#CN=[N+]=[N-])cc2)cc1,2500,2 N=N,C16H8N2O2S and 2 N2
CPc1ccc([SiH](CNC(=O)C#N)C(F)(F)C(=O)OC(C)(C)C#N)cc1,4000,"2 C–C, C–F, C–H, C–N, C–O and C–Si","C9H11FPSi, C4H6FN, CHNO, CO2 and CN"
N#COO[SiH2]C(F)(F)C12CC3CC(CC(C45CC6CC(CC(C6)C4)C5)(C3)C1)C2,1800,O–O and Si–H,C21H30F2OSi and CHNO
c1cc(C2CC2)c(C2CC2)cc1C1CC1,4000,3 C–C and 4 C–H,"C12H11, C3H5 and 2 H"
FC(F)(F)NC12CC(Cl)(C1)C2,none up to 4000,none,C6H7ClF3N
OSC(F)(F)C12CC(B3NBNB(C45CC(C(F)(F)SO)(C4)C5)N3C34CC(C(F)(F)SO)(C3)C4)(C1)C2,3200,2 B–N and 5 C–C,C12H14BF4NO2S2 and C6H10B2F2N2OS
O=CPc1ccc2ccc3cc(C#CPOOC4CCCCC4)cc4ccc1c2c34,4000,"C–C, 2 C–H, C–O, 2 C–P, O–O and P–H","C18H10P, C6H10, CHO, PO2 and H"